Calculated deprotonation enthalpies (gas phase, 298.15 K, ±0.5 kcal/mol)

C=CC(=O)COC(C)=O

| ion formed | atom | deprotonation enthalpy (kcal/mol) |
| --- | --- | --- |
| C=CC(=O)[CH-]OC(C)=O | C | 351.6 |
| C=CC(=O)COC([CH2-])=O | C | 362.6 |

C=CC(=O)CP(C)C

| ion formed | atom | deprotonation enthalpy (kcal/mol) |
| --- | --- | --- |
| C=CC(=O)[CH-]P(C)C | C | 353.5 |

C=CC(=O)CS

| ion formed | atom | deprotonation enthalpy (kcal/mol) |
| --- | --- | --- |
| C=CC(=O)C[S-] | S | 342.1 |
| C=CC(=O)[CH-]S | C | 349.5 |

C=CC(=O)CS(C)=O

| ion formed | atom | deprotonation enthalpy (kcal/mol) |
| --- | --- | --- |
| C=CC(=O)[CH-]S(C)=O | C | 343.4 |
| C=CC(=O)CS([CH2-])=O | C | 366.9 |

C=CC(=O)C[N+](=O)[O-]

| ion formed | atom | deprotonation enthalpy (kcal/mol) |
| --- | --- | --- |
| C=CC(=O)[CH-][N+](=O)[O-] | C | 329.8 |

C=CC=CC(=O)CC=C

| ion formed | atom | deprotonation enthalpy (kcal/mol) |
| --- | --- | --- |
| C=CC=CC(=O)[CH-]C=C | C | 345.5 |

C=CCC(=O)C=CCC

| ion formed | atom | deprotonation enthalpy (kcal/mol) |
| --- | --- | --- |
| C=C[CH-]C(=O)C=CCC | C | 349.5 |

C=CCC(=O)C=CCN

| ion formed | atom | deprotonation enthalpy (kcal/mol) |
| --- | --- | --- |
| C=C[CH-]C(=O)C=CCN | C | 346.8 |

C=CCC=CC(=O)CC

| ion formed | atom | deprotonation enthalpy (kcal/mol) |
| --- | --- | --- |
| C=CCC=CC(=O)[CH-]C | C | 362.0 |

CC(=O)C=CB(O)O

| ion formed | atom | deprotonation enthalpy (kcal/mol) |
| --- | --- | --- |
| [CH2-]C(=O)C=CB(O)O | C | 345.2 |
| CC(=O)C=CB([O-])O | O | 351.1 |

CC(=O)C=CC(=O)O

| ion formed | atom | deprotonation enthalpy (kcal/mol) |
| --- | --- | --- |
| CC(=O)C=CC(=O)[O-] | O | 334.6 |